## Conformers (calculated, gas phase, atoms numbered as in the SMILES, hydrogens last, ±0.1 kcal/mol)

### C[C@H]([N+](=O)[O-])[P@@](C)c1ccccc1

conformer	shape	ΔE (kcal/mol)
1	C1-C2-N3-O4 138°; C1-C2-P6-C7 65°; C2-P6-C8-C9 -84°	0.00
2	C1-C2-N3-O4 -47°; C1-C2-P6-C7 179°; C2-P6-C8-C9 -63°	1.14
3	C1-C2-N3-O4 134°; C1-C2-P6-C7 -79°; C2-P6-C8-C9 -96°	2.25

### C[C@H]([Si](C)(C)[C@@H]1C[C@H](S(N)(=O)=O)C1)S(N)(=O)=O

conformer	shape	ΔE (kcal/mol)
1	C1-C2-Si3-C4 -91°; C2-Si3-C6-C7 68°; C7-C8-S9-N10 34°; C8-S9-N10-H32 68°; C1-C2-S14-N15 -75°; hydrogen bond N10-H···O16 2.03 Å; hydrogen bond N15-H···O11 2.15 Å	0.00
2	C1-C2-Si3-C4 35°; C2-Si3-C6-C7 -85°; C7-C8-S9-N10 66°; C8-S9-N10-H32 118°; C1-C2-S14-N15 -64°	2.82
3	C1-C2-Si3-C4 38°; C2-Si3-C6-C7 168°; C7-C8-S9-N10 69°; C8-S9-N10-H32 -120°; C1-C2-S14-N15 -64°	2.99
4	C1-C2-Si3-C4 79°; C2-Si3-C6-C7 -172°; C7-C8-S9-N10 69°; C8-S9-N10-H32 114°; C1-C2-S14-N15 -51°	3.27
5	C1-C2-Si3-C4 -175°; C2-Si3-C6-C7 -80°; C7-C8-S9-N10 -52°; C8-S9-N10-H32 113°; C1-C2-S14-N15 -55°	4.36

### C[C@H]([Si](C)(C)[C@@H]1C[C@@H](S(N)(=O)=O)C1)S(N)(=O)=O

conformer	shape	ΔE (kcal/mol)
1	C1-C2-Si3-C4 -44°; C2-Si3-C6-C7 -179°; C7-C8-S9-N10 171°; C8-S9-N10-H32 119°; C1-C2-S14-N15 -53°	0.00
2	C1-C2-Si3-C4 157°; C2-Si3-C6-C7 41°; C7-C8-S9-N10 170°; C8-S9-N10-H32 -120°; C1-C2-S14-N15 -62°	0.16
3	C1-C2-Si3-C4 176°; C2-Si3-C6-C7 168°; C7-C8-S9-N10 172°; C8-S9-N10-H32 113°; C1-C2-S14-N15 -58°	0.79
4	C1-C2-Si3-C4 155°; C2-Si3-C6-C7 -80°; C7-C8-S9-N10 170°; C8-S9-N10-H32 -120°; C1-C2-S14-N15 -66°	0.79
5	C1-C2-Si3-C4 170°; C2-Si3-C6-C7 51°; C7-C8-S9-N10 171°; C8-S9-N10-H32 108°; C1-C2-S14-N15 -64°	1.27

### C[C@H]([Si](C)(C)c1cccnc1S)S(C)(=O)=O

conformer	shape	ΔE (kcal/mol)
1	C1-C2-Si3-C4 156°; C2-Si3-C6-C7 -119°; N10-C11-S12-H30 5°; C1-C2-S13-C14 -72°	0.00
2	C1-C2-Si3-C4 34°; C2-Si3-C6-C7 116°; N10-C11-S12-H30 -5°; C1-C2-S13-C14 -73°	0.73
3	C1-C2-Si3-C4 -52°; C2-Si3-C6-C7 111°; N10-C11-S12-H30 -5°; C1-C2-S13-C14 -156°	0.92
4	C1-C2-Si3-C4 -166°; C2-Si3-C6-C7 -116°; N10-C11-S12-H30 4°; C1-C2-S13-C14 -154°	1.39
5	C1-C2-Si3-C4 36°; C2-Si3-C6-C7 -99°; N10-C11-S12-H30 5°; C1-C2-S13-C14 54°	1.45

### C[C@H](c1[nH]ccc1OCc1ccnnc1)[C@](N)(O)[C@H]1CN1

conformer	shape	ΔE (kcal/mol)
1	C1-C2-C3-N4 -75°; C6-C7-O8-C9 -69°; C7-O8-C9-C10 -74°; O8-C9-C10-C11 -67°; C1-C2-C16-N17 174°; hydrogen bond N4-H···O18 2.25 Å	0.00
2	C1-C2-C3-N4 -26°; C6-C7-O8-C9 2°; C7-O8-C9-C10 -73°; O8-C9-C10-C11 162°; C1-C2-C16-N17 -58°; hydrogen bond N21-H···O18 2.21 Å	1.89
3	C1-C2-C3-N4 -69°; C6-C7-O8-C9 -62°; C7-O8-C9-C10 -178°; O8-C9-C10-C11 -1°; C1-C2-C16-N17 -176°; hydrogen bond N4-H···O18 2.22 Å	1.92
4	C1-C2-C3-N4 -39°; C6-C7-O8-C9 -45°; C7-O8-C9-C10 -171°; O8-C9-C10-C11 -7°; C1-C2-C16-N17 67°	3.31
5	C1-C2-C3-N4 -57°; C6-C7-O8-C9 -1°; C7-O8-C9-C10 178°; O8-C9-C10-C11 174°; C1-C2-C16-N17 -177°	3.93

### C[C@H](c1[nH]ccc1OCc1ccnnc1)[C@@](N)(O)[C@@H]1CN1

conformer	shape	ΔE (kcal/mol)
1	C1-C2-C3-N4 -47°; C6-C7-O8-C9 -19°; C7-O8-C9-C10 -67°; O8-C9-C10-C11 161°; C1-C2-C16-N17 72°; hydrogen bond O18-H···N21 2.10 Å	0.00
2	C1-C2-C3-N4 -74°; C6-C7-O8-C9 0°; C7-O8-C9-C10 74°; O8-C9-C10-C11 14°; C1-C2-C16-N17 -58°; hydrogen bond N4-H···O18 2.16 Å	0.45
3	C1-C2-C3-N4 -69°; C6-C7-O8-C9 8°; C7-O8-C9-C10 70°; O8-C9-C10-C11 -157°; C1-C2-C16-N17 58°; hydrogen bond N4-H···N17 2.22 Å; hydrogen bond N17-H···N21 2.29 Å	0.88
4	C1-C2-C3-N4 -70°; C6-C7-O8-C9 -5°; C7-O8-C9-C10 75°; O8-C9-C10-C11 -162°; C1-C2-C16-N17 58°; hydrogen bond N4-H···N17 2.22 Å; hydrogen bond N17-H···N21 2.30 Å	0.90
5	C1-C2-C3-N4 -34°; C6-C7-O8-C9 -66°; C7-O8-C9-C10 -164°; O8-C9-C10-C11 0°; C1-C2-C16-N17 -169°; hydrogen bond O18-H···N21 2.16 Å	1.07